# Effects of one substituent (calculated, gas phase, 298.15 K, machine-learned potential, ±0.6 kcal/mol)

## Addition of hydrogen cyanide to the carbonyl group with C#N

substituent	molecule	product	reaction enthalpy (kcal/mol)
acetoxy	CC(=O)OC(CC=O)COc1ccccc1	CC(=O)OC(COc1ccccc1)CC(O)C#N	-13.2
methylsulfonyl	CS(=O)(=O)C(CC=O)COc1ccccc1	CS(=O)(=O)C(COc1ccccc1)CC(O)C#N	-11.4
fluoromethyl	O=CCC(CF)COc1ccccc1	N#CC(O)CC(CF)COc1ccccc1	-12.6
chloromethyl	O=CCC(CCl)COc1ccccc1	N#CC(O)CC(CCl)COc1ccccc1	-11.2
2-hydroxyethyl	O=CCC(CCO)COc1ccccc1	N#CC(O)CC(CCO)COc1ccccc1	-12.0
H	O=CCCCOc1ccccc1	N#CC(O)CCCOc1ccccc1	-13.6

## Bond dissociation enthalpy

substituent	molecule	product	bond dissociation enthalpy (kcal/mol)
trimethylsilyl	C[Si](C)(C)CCOC(F)(F)F	C[Si](C)(C)C[CH]OC(F)(F)F + [H]	97.2
H	CCOC(F)(F)F	C[CH]OC(F)(F)F + [H]	98.8
acetoxy	CC(=O)OCCOC(F)(F)F	CC(=O)OC[CH]OC(F)(F)F + [H]	98.7
bromo	FC(F)(F)OCCBr	FC(F)(F)O[CH]CBr + [H]	95.8
carboxy	O=C(O)CCOC(F)(F)F	O=C(O)C[CH]OC(F)(F)F + [H]	99.6
vinyl	C=CCCOC(F)(F)F	C=CC[CH]OC(F)(F)F + [H]	99.2
methyl	CCCOC(F)(F)F	CC[CH]OC(F)(F)F + [H]	99.3

## Deprotonation enthalpy

substituent	molecule	product	deprotonation enthalpy (kcal/mol)
carboxy	O=C(CC1CC1)Nc1cccc(C(=O)O)c1	O=C([CH-]C1CC1)Nc1cccc(C(=O)O)c1	361.3
formyl	O=Cc1cccc(NC(=O)CC2CC2)c1	O=Cc1cccc(NC(=O)[CH-]C2CC2)c1	360.7
dimethylamino	CN(C)c1cccc(NC(=O)CC2CC2)c1	CN(C)c1cccc(NC(=O)[CH-]C2CC2)c1	366.7
methyl	Cc1cccc(NC(=O)CC2CC2)c1	Cc1cccc(NC(=O)[CH-]C2CC2)c1	366.1
methoxy	COc1cccc(NC(=O)CC2CC2)c1	COc1cccc(NC(=O)[CH-]C2CC2)c1	364.4
methylsulfonyl	CS(=O)(=O)c1cccc(NC(=O)CC2CC2)c1	CS(=O)(=O)c1cccc(NC(=O)[CH-]C2CC2)c1	357.4
cyano	N#Cc1cccc(NC(=O)CC2CC2)c1	N#Cc1cccc(NC(=O)[CH-]C2CC2)c1	357.2
hydroxymethyl	O=C(CC1CC1)Nc1cccc(CO)c1	O=C([CH-]C1CC1)Nc1cccc(CO)c1	363.5
H	O=C(CC1CC1)Nc1ccccc1	O=C([CH-]C1CC1)Nc1ccccc1	365.7
methylthio	CSc1cccc(NC(=O)CC2CC2)c1	CSc1cccc(NC(=O)[CH-]C2CC2)c1	362.9
mercapto	O=C(CC1CC1)Nc1cccc(S)c1	O=C([CH-]C1CC1)Nc1cccc(S)c1	362.8
acetamido	CC(=O)Nc1cccc(NC(=O)CC2CC2)c1	CC(=O)Nc1cccc(NC(=O)[CH-]C2CC2)c1	362.0
ethyl	CCc1cccc(NC(=O)CC2CC2)c1	CCc1cccc(NC(=O)[CH-]C2CC2)c1	365.7
nitro	O=C(CC1CC1)Nc1cccc([N+](=O)[O-])c1	O=C([CH-]C1CC1)Nc1cccc([N+](=O)[O-])c1	356.9
vinyl	C=Cc1cccc(NC(=O)CC2CC2)c1	C=Cc1cccc(NC(=O)[CH-]C2CC2)c1	364.4
ethynyl	C#Cc1cccc(NC(=O)CC2CC2)c1	C#Cc1cccc(NC(=O)[CH-]C2CC2)c1	362.8
aminomethyl	NCc1cccc(NC(=O)CC2CC2)c1	NCc1cccc(NC(=O)[CH-]C2CC2)c1	363.9
hydroxy	O=C(CC1CC1)Nc1cccc(O)c1	O=C([CH-]C1CC1)Nc1cccc(O)c1	363.5
isopropyl	CC(C)c1cccc(NC(=O)CC2CC2)c1	CC(C)c1cccc(NC(=O)[CH-]C2CC2)c1	366.3
bromo	O=C(CC1CC1)Nc1cccc(Br)c1	O=C([CH-]C1CC1)Nc1cccc(Br)c1	361.1
cyclopropyl	O=C(CC1CC1)Nc1cccc(C2CC2)c1	O=C([CH-]C1CC1)Nc1cccc(C2CC2)c1	364.6
carbamoyl	NC(=O)c1cccc(NC(=O)CC2CC2)c1	NC(=O)c1cccc(NC(=O)[CH-]C2CC2)c1	359.3
acetyl	CC(=O)c1cccc(NC(=O)CC2CC2)c1	CC(=O)c1cccc(NC(=O)[CH-]C2CC2)c1	360.3
fluoro	O=C(CC1CC1)Nc1cccc(F)c1	O=C([CH-]C1CC1)Nc1cccc(F)c1	362.3
tert-butyl	CC(C)(C)c1cccc(NC(=O)CC2CC2)c1	CC(C)(C)c1cccc(NC(=O)[CH-]C2CC2)c1	365.2
methoxycarbonyl	COC(=O)c1cccc(NC(=O)CC2CC2)c1	COC(=O)c1cccc(NC(=O)[CH-]C2CC2)c1	363.2
chloro	O=C(CC1CC1)Nc1cccc(Cl)c1	O=C([CH-]C1CC1)Nc1cccc(Cl)c1	361.7
trifluoromethyl	O=C(CC1CC1)Nc1cccc(C(F)(F)F)c1	O=C([CH-]C1CC1)Nc1cccc(C(F)(F)F)c1	359.6
acetoxy	CC(=O)Oc1cccc(NC(=O)CC2CC2)c1	CC(=O)Oc1cccc(NC(=O)[CH-]C2CC2)c1	363.0
amino	Nc1cccc(NC(=O)CC2CC2)c1	Nc1cccc(NC(=O)[CH-]C2CC2)c1	366.4